# Conformers, computed (isolated molecules, atoms numbered as in the SMILES, hydrogens last, from a machine-learned potential, ±0.1 kcal/mol)

## O=C(O)C/C=C(/Cc1ccccc1)C1CC1

| conformer | shape | energy above the lowest (kcal/mol) |
| --- | --- | --- |
| 1 | O1-C2-O3-H17 0°; O1-C2-C4-C5 0°; C2-C4-C5-C6 128°; C5-C6-C7-C8 114°; C6-C7-C8-C9 114° | 0.00 |
| 2 | O1-C2-O3-H17 0°; O1-C2-C4-C5 4°; C2-C4-C5-C6 136°; C5-C6-C7-C8 116°; C6-C7-C8-C9 113° | 0.03 |
| 3 | O1-C2-O3-H17 0°; O1-C2-C4-C5 -5°; C2-C4-C5-C6 111°; C5-C6-C7-C8 -118°; C6-C7-C8-C9 69° | 0.11 |
| 4 | O1-C2-O3-H17 0°; O1-C2-C4-C5 -8°; C2-C4-C5-C6 105°; C5-C6-C7-C8 102°; C6-C7-C8-C9 137° | 0.17 |
| 5 | O1-C2-O3-H17 -1°; O1-C2-C4-C5 94°; C2-C4-C5-C6 109°; C5-C6-C7-C8 118°; C6-C7-C8-C9 -60° | 0.70 |

## O=C(O)C/C=C(\Cc1ccccc1)C1CC1

| conformer | shape | energy above the lowest (kcal/mol) |
| --- | --- | --- |
| 1 | O1-C2-O3-H17 1°; O1-C2-C4-C5 -105°; C2-C4-C5-C6 111°; C5-C6-C7-C8 -110°; C6-C7-C8-C9 70° | 0.00 |
| 2 | O1-C2-O3-H17 -2°; O1-C2-C4-C5 102°; C2-C4-C5-C6 -101°; C5-C6-C7-C8 117°; C6-C7-C8-C9 -77° | 0.01 |
| 3 | O1-C2-O3-H17 1°; O1-C2-C4-C5 12°; C2-C4-C5-C6 -119°; C5-C6-C7-C8 98°; C6-C7-C8-C9 142° | 0.31 |
| 4 | O1-C2-O3-H17 1°; O1-C2-C4-C5 9°; C2-C4-C5-C6 -110°; C5-C6-C7-C8 108°; C6-C7-C8-C9 -47° | 0.34 |
| 5 | O1-C2-O3-H17 0°; O1-C2-C4-C5 8°; C2-C4-C5-C6 133°; C5-C6-C7-C8 113°; C6-C7-C8-C9 120° | 0.67 |

## C[C@@H]1CCc2cnncc21

| conformer | shape | energy above the lowest (kcal/mol) |
| --- | --- | --- |
| 1 | differs in other angles | 0.00 |
| 2 | differs in other angles | 0.36 |

## CCCC(=O)NCC(F)(F)F

| conformer | shape | energy above the lowest (kcal/mol) |
| --- | --- | --- |
| 1 | C1-C2-C3-C4 65°; C2-C3-C4-O5 52°; C3-C4-N6-C7 176°; C4-N6-C7-C8 -107°; N6-C7-C8-F9 60° | 0.00 |
| 2 | C1-C2-C3-C4 67°; C2-C3-C4-O5 36°; C3-C4-N6-C7 -173°; C4-N6-C7-C8 105°; N6-C7-C8-F9 178° | 0.16 |
| 3 | C1-C2-C3-C4 65°; C2-C3-C4-O5 40°; C3-C4-N6-C7 -175°; C4-N6-C7-C8 107°; N6-C7-C8-F9 179° | 0.16 |
| 4 | C1-C2-C3-C4 -179°; C2-C3-C4-O5 17°; C3-C4-N6-C7 178°; C4-N6-C7-C8 -109°; N6-C7-C8-F9 -178° | 0.67 |

## N[C@@H](Cl)C(=O)NCF

| conformer | shape | energy above the lowest (kcal/mol) |
| --- | --- | --- |
| 1 | H9-N1-C2-Cl3 -76°; N1-C2-C4-O5 -23°; C2-C4-N6-C7 -180°; C4-N6-C7-F8 97° | 0.00 |
| 2 | H9-N1-C2-Cl3 55°; N1-C2-C4-O5 -24°; C2-C4-N6-C7 -4°; C4-N6-C7-F8 -79° | 0.75 |
| 3 | H9-N1-C2-Cl3 67°; N1-C2-C4-O5 -155°; C2-C4-N6-C7 -178°; C4-N6-C7-F8 92° | 1.29 |
| 4 | H9-N1-C2-Cl3 58°; N1-C2-C4-O5 -97°; C2-C4-N6-C7 2°; C4-N6-C7-F8 80° | 4.42 |

## CS[C@@H]1NCC[C@@H](CC(=O)[C@H]2CCC[C@@H]3SCC[C@@H]32)C[C@@H]1F

| conformer | shape | energy above the lowest (kcal/mol) |
| --- | --- | --- |
| 1 | C1-S2-C3-N4 -61°; C6-C7-C8-C9 -167°; C7-C8-C9-O10 12°; C8-C9-C11-C12 92°; C9 on C11 equatorial; S16 on C15 axial; C18 on C19 equatorial | 0.00 |
| 2 | C1-S2-C3-N4 -62°; C6-C7-C8-C9 -169°; C7-C8-C9-O10 -94°; C8-C9-C11-C12 87°; C9 on C11 equatorial; S16 on C15 axial; C18 on C19 equatorial | 0.29 |
| 3 | C1-S2-C3-N4 60°; C6-C7-C8-C9 174°; C7-C8-C9-O10 -89°; C8-C9-C11-C12 -46°; C9 on C11 equatorial; S16 on C15 axial; C18 on C19 equatorial | 2.28 |
| 4 | C1-S2-C3-N4 -60°; C6-C7-C8-C9 -66°; C7-C8-C9-O10 112°; C8-C9-C11-C12 118° | 2.40 |
| 5 | C1-S2-C3-N4 -59°; C6-C7-C8-C9 60°; C7-C8-C9-O10 6°; C8-C9-C11-C12 102° | 2.79 |